Calculated positions (Å), a relaxed molecule. Atoms in the order of the SMILES, hydrogens last

21
C7H12ClF
F 1.52 -1.57 1.32
C 1.68 -0.22 0.98
C 0.55 0.56 1.61
C -0.80 0.19 1.01
C -0.79 0.34 -0.51
C -2.16 -0.05 -1.05
Cl -2.31 0.29 -2.80
C 0.33 -0.49 -1.12
C 1.68 -0.12 -0.53
H 2.64 0.08 1.39
H 0.75 1.63 1.44
H 0.56 0.40 2.68
H -1.58 0.80 1.45
H -1.02 -0.85 1.26
H -0.62 1.40 -0.76
H -2.95 0.51 -0.57
H -2.34 -1.11 -0.92
H 0.12 -1.55 -0.92
H 0.34 -0.37 -2.21
H 2.47 -0.76 -0.93
H 1.93 0.91 -0.80

SMILES: F[C@@H]1CC[C@H](CCl)CC1